Calculated bond lengths and angles of CC(C)(C)[C@H]1C[C@@H]2[C@H](Br)NCC[C@H]2C(F)(F)CO1 (isolated molecules, atoms numbered as in the SMILES, hydrogens last)

bond	length (Å)
C1-C2	1.528
C2-C3	1.527
C2-C4	1.528
C2-C5	1.537
C5-C6	1.524
C6-C7	1.527
C7-C8	1.516
C8-Br9	2.138
C8-N10	1.373
N10-C11	1.463
C11-C12	1.522
C12-C13	1.542
C13-C14	1.522
C14-F15	1.370
C14-F16	1.370
C14-C17	1.519
C17-O18	1.400
O18-C5	1.430
C13-C7	1.545
C1-H19	1.089
C1-H20	1.092
C1-H21	1.090
C3-H22	1.090
C3-H23	1.091
C3-H24	1.088
C4-H25	1.089
C4-H26	1.090
C4-H27	1.092
C5-H28	1.098
C6-H29	1.092
C6-H30	1.090
C7-H31	1.094
C8-H32	1.083
N10-H33	1.005
C11-H34	1.090
C11-H35	1.088
C12-H36	1.087
C12-H37	1.088
C13-H38	1.092
C17-H39	1.094
C17-H40	1.089

angle	value (degrees)
C1-C2-C3	110.0
C1-C2-C4	109.0
C1-C2-C5	109.4
C3-C2-C4	109.0
C3-C2-C5	111.2
C4-C2-C5	108.2
C2-C5-C6	114.4
C2-C5-O18	108.3
C6-C5-O18	110.9
C5-C6-C7	114.3
C6-C7-C8	110.6
C6-C7-C13	115.7
C8-C7-C13	111.1
C7-C8-Br9	107.6